Reaction enthalpies from bond strengths (computed, isolated molecules, 298.15 K, bond dissociation enthalpies in kcal/mol, from a machine-learned potential, ±0.5 kcal/mol):

CC(C)(C)C=N + OO -> CO + CC(C)(O)C=N
Broken: C-C in CC(C)(C)C=N 74.9, O-O in OO 50.1
Formed: C-O in CO 91.8, C-O in CC(C)(O)C=N 85.5
ΔH = 125.0 - 177.3 = -52.3 kcal/mol

CC(=O)NCC#CBr + Cl -> CC(=O)NC(Cl)C#CBr + [H][H]
Broken: C-H in CC(=O)NCC#CBr 81.8, Cl-H in Cl 103.0
Formed: C-Cl in CC(=O)NC(Cl)C#CBr 64.5, H-H in [H][H] 104.1
ΔH = 184.8 - 168.6 = 16.2 kcal/mol

COC(=O)C1CC(C=O)CO1 + CCl -> C + O=CC1COC(C(=O)OCCl)C1
Broken: H-C in COC(=O)C1CC(C=O)CO1 100.1, C-Cl in CCl 83.6
Formed: H-C in C 104.7, C-Cl in O=CC1COC(C(=O)OCCl)C1 81.9
ΔH = 183.7 - 186.6 = -2.9 kcal/mol

C#CCOC(=O)Cc1ccc(N)cc1 + CCl -> COC(=O)Cc1ccc(N)cc1 + C#CCCl
Broken: O-C in C#CCOC(=O)Cc1ccc(N)cc1 74.0, C-Cl in CCl 83.6
Formed: O-C in COC(=O)Cc1ccc(N)cc1 86.8, C-Cl in C#CCCl 69.6
ΔH = 157.6 - 156.4 = 1.2 kcal/mol

C#CCc1ccco1 + CCl -> C#CC + ClCc1ccco1
Broken: C-C in C#CCc1ccco1 106.8, C-Cl in CCl 83.6
Formed: C-C in C#CC 126.2, C-Cl in ClCc1ccco1 66.6
ΔH = 190.4 - 192.8 = -2.4 kcal/mol

C#Cc1cccc(OC(C)=O)c1C1CC1 + [H][H] -> C#Cc1cccc(OC(C)=O)c1 + C1CC1
Broken: C-C in C#Cc1cccc(OC(C)=O)c1C1CC1 116.3, H-H in [H][H] 104.1
Formed: C-H in C#Cc1cccc(OC(C)=O)c1 116.1, C-H in C1CC1 108.7
ΔH = 220.4 - 224.8 = -4.4 kcal/mol

[N-]=[N+]=NC(=O)CS + ClCl -> [N-]=[N+]=NC(=O)C(S)Cl + Cl
Broken: C-H in [N-]=[N+]=NC(=O)CS 82.2, Cl-Cl in ClCl 57.8
Formed: C-Cl in [N-]=[N+]=NC(=O)C(S)Cl 61.7, H-Cl in Cl 103.0
ΔH = 140.0 - 164.7 = -24.7 kcal/mol